Enthalpies of homolysis, calculated (gas phase, 298.15 K, some bonds left out, from a machine-learned potential, ±0.5 kcal/mol):

**NCC=CC=C=O**

| bond | radicals formed | enthalpy of homolysis (kcal/mol) |
| --- | --- | --- |
| C-N | [NH2] + [CH2]C=CC=C=O | 67.1 |
| C-H | N[CH]C=CC=C=O + [H] | 75.2 |
| C-C | [CH2]N + [CH]=CC=C=O | 94.6 |
| C-H | NCC=C[C]=C=O + [H] | 95.4 |
| N-H | [NH]CC=CC=C=O + [H] | 100.1 |
| C-H | NCC=[C]C=C=O + [H] | 106.0 |
| C-C | [CH]=CCN + [CH]=C=O | 107.3 |
| C-H | NC[C]=CC=C=O + [H] | 109.5 |

**C#CCOC(=O)C(O)Br**

| bond | radicals formed | enthalpy of homolysis (kcal/mol) |
| --- | --- | --- |
| C-Br | C#CCOC(=O)[CH]O + [Br] | 55.2 |
| C-H | C#C[CH]OC(=O)C(O)Br + [H] | 88.3 |
| C-C | C#CCO[C]=O + O[CH]Br | 89.0 |
| C-H | C#CCOC(=O)[C](O)Br + [H] | 90.2 |
| C-O | C#CCOC(=O)[CH]Br + [OH] | 91.7 |
| C-O | C#CC[O] + O=[C]C(O)Br | 101.8 |
| O-H | C#CCOC(=O)C([O])Br + [H] | 111.0 |
| C-C | [C]#C + [CH2]OC(=O)C(O)Br | 121.4 |
| C-H | [C]#CCOC(=O)C(O)Br + [H] | 134.0 |

**C=C(COC=CP(C)C)[N+](=O)[O-]**

| bond | radicals formed | enthalpy of homolysis (kcal/mol) |
| --- | --- | --- |
| C-O | [CH2]C(=C)[N+](=O)[O-] + CP(C)C=C[O] | 46.7 |
| C-N | C=[C]COC=CP(C)C + O=[N+][O-] | 70.7 |
| C-P | C=C(COC=C[P]C)[N+](=O)[O-] + [CH3] | 70.9 |
| C-H | C=C([CH]OC=CP(C)C)[N+](=O)[O-] + [H] | 84.3 |
| C-P | [CH]=COCC(=C)[N+](=O)[O-] + C[P]C | 87.6 |
| C-H | [CH2]P(C)C=COCC(=C)[N+](=O)[O-] + [H] | 97.8 |
| C-O | C=C(C[O])[N+](=O)[O-] + [CH]=CP(C)C | 101.3 |
| C-H | C=C(COC=[C]P(C)C)[N+](=O)[O-] + [H] | 102.1 |
| C-C | C=[C][N+](=O)[O-] + [CH2]OC=CP(C)C | 105.8 |
| C-H | C=C(CO[C]=CP(C)C)[N+](=O)[O-] + [H] | 109.4 |
| C-H | [CH]=C(COC=CP(C)C)[N+](=O)[O-] + [H] | 115.2 |